**Proton affinity by substituent, calculated (gas phase, 298.15 K, ±0.5 kcal/mol)**

substituent: molecule, product, proton affinity (kcal/mol)
- chloromethyl: C=CC(CCl)N=C=O, C=CC(CCl)N=C=[OH+], 173.6
- H: C=CCN=C=O, C=CCN=C=[OH+], 175.7
- hydroxymethyl: C=CC(CO)N=C=O, C=CC(CO)N=C=[OH+], 177.7
- phenyl: C=CC(N=C=O)c1ccccc1, C=CC(N=C=[OH+])c1ccccc1, 177.8
- isopropyl: C=CC(N=C=O)C(C)C, C=CC(N=C=[OH+])C(C)C, 179.3